Bond strengths, computed (gas phase, 298.15 K, ±0.02 eV)

**CCc1ccc2c(-c3ccccc3)c[nH]c2c1**

bond	radicals formed	bond dissociation enthalpy (eV)
C-C	methyl radical, [CH3] + [CH2]c1ccc2c(-c3ccccc3)c[nH]c2c1	3.320
C-C	ethyl radical, [CH2]C + [c]1ccc2c(-c3ccccc3)c[nH]c2c1	4.435
C-C	CCc1ccc2[c]c[nH]c2c1 + phenyl radical, [c]1ccccc1	5.441
C-H	[CH2]Cc1ccc2c(-c3ccccc3)c[nH]c2c1 + hydrogen atom, [H]	4.401
C-H	C[CH]c1ccc2c(-c3ccccc3)c[nH]c2c1 + hydrogen atom, [H]	3.749
C-H	CCc1[c]cc2c(-c3ccccc3)c[nH]c2c1 + hydrogen atom, [H]	4.892
C-H	CCc1c[c]c2c(-c3ccccc3)c[nH]c2c1 + hydrogen atom, [H]	4.873
C-H	CCc1ccc2c(-c3[c]cccc3)c[nH]c2c1 + hydrogen atom, [H]	4.864
C-H	CCc1ccc2c(-c3c[c]ccc3)c[nH]c2c1 + hydrogen atom, [H]	4.871
C-H	CCc1ccc2c(-c3cc[c]cc3)c[nH]c2c1 + hydrogen atom, [H]	4.894
C-H	CCc1ccc2c(-c3ccccc3)[c][nH]c2c1 + hydrogen atom, [H]	5.165
N-H	CCc1ccc2c(c1)[N]C=C2c1ccccc1 + hydrogen atom, [H]	3.777
C-H	CCc1[c]c2[nH]cc(-c3ccccc3)c2cc1 + hydrogen atom, [H]	4.916

**CC(=O)OCCC(Cc1ccccc1)CC(C)C**

bond	radicals formed	bond dissociation enthalpy (eV)
C-C	methyl radical, [CH3] + CC(C)CC(CCO[C]=O)Cc1ccccc1	4.083
C-O	acetyl radical, C[C]=O + CC(C)CC(CC[O])Cc1ccccc1	4.352
C-O	CC([O])=O + [CH2]CC(Cc1ccccc1)CC(C)C	3.866
C-C	[CH2]OC(C)=O + [CH2]C(Cc1ccccc1)CC(C)C	3.873
C-C	[CH2]COC(C)=O + CC(C)C[CH]Cc1ccccc1	3.845
C-C	CC(=O)OCC[CH]CC(C)C + benzyl radical, [CH2]c1ccccc1	3.295
C-C	[CH2]C(CCOC(C)=O)CC(C)C + phenyl radical, [c]1ccccc1	4.464
C-C	CC(=O)OCC[CH]Cc1ccccc1 + [CH2]C(C)C	3.783
C-C	[CH2]C(CCOC(C)=O)Cc1ccccc1 + isopropyl radical, C[CH]C	3.752
C-C	C[CH]CC(CCOC(C)=O)Cc1ccccc1 + methyl radical, [CH3]	3.811
C-H	[CH2]C(=O)OCCC(Cc1ccccc1)CC(C)C + hydrogen atom, [H]	4.271
C-H	CC(=O)O[CH]CC(Cc1ccccc1)CC(C)C + hydrogen atom, [H]	4.209
C-H	CC(=O)OC[CH]C(Cc1ccccc1)CC(C)C + hydrogen atom, [H]	4.281
C-H	CC(=O)OCC[C](Cc1ccccc1)CC(C)C + hydrogen atom, [H]	4.177
C-H	CC(=O)OCCC([CH]c1ccccc1)CC(C)C + hydrogen atom, [H]	3.812
C-H	CC(=O)OCCC(Cc1[c]cccc1)CC(C)C + hydrogen atom, [H]	4.879
C-H	CC(=O)OCCC(Cc1c[c]ccc1)CC(C)C + hydrogen atom, [H]	4.875
C-H	CC(=O)OCCC(Cc1cc[c]cc1)CC(C)C + hydrogen atom, [H]	4.894
C-H	CC(=O)OCCC([CH]C(C)C)Cc1ccccc1 + hydrogen atom, [H]	4.299
C-H	C[C](C)CC(CCOC(C)=O)Cc1ccccc1 + hydrogen atom, [H]	4.181
C-H	[CH2]C(C)CC(CCOC(C)=O)Cc1ccccc1 + hydrogen atom, [H]	4.412

**CC(=O)OCNS(=O)(=O)c1cccc(CO)c1**

bond	radicals formed	bond dissociation enthalpy (eV)
C-C	methyl radical, [CH3] + O=[C]OCNS(=O)(=O)c1cccc(CO)c1	4.209
C-O	acetyl radical, C[C]=O + [O]CNS(=O)(=O)c1cccc(CO)c1	4.483
C-O	CC([O])=O + [CH2]NS(=O)(=O)c1cccc(CO)c1	3.950
C-N	[CH2]OC(C)=O + [NH]S(=O)(=O)c1cccc(CO)c1	4.145
N-S	CC(=O)OC[NH] + O=[S](=O)c1cccc(CO)c1	3.432
C-S	CC(=O)OCN[S](=O)=O + OCc1c[c]ccc1	3.811
C-C	CC(=O)OCNS(=O)(=O)c1c[c]ccc1 + [CH2]O	4.362
C-O	[CH2]c1cccc(S(=O)(=O)NCOC(C)=O)c1 + hydroxyl radical, [OH]	3.565
C-H	[CH2]C(=O)OCNS(=O)(=O)c1cccc(CO)c1 + hydrogen atom, [H]	4.282
C-H	CC(=O)O[CH]NS(=O)(=O)c1cccc(CO)c1 + hydrogen atom, [H]	4.292
N-H	CC(=O)OC[N]S(=O)(=O)c1cccc(CO)c1 + hydrogen atom, [H]	4.651
C-H	CC(=O)OCNS(=O)(=O)c1[c]ccc(CO)c1 + hydrogen atom, [H]	4.972
C-H	CC(=O)OCNS(=O)(=O)c1c[c]cc(CO)c1 + hydrogen atom, [H]	4.904
C-H	CC(=O)OCNS(=O)(=O)c1cc[c]c(CO)c1 + hydrogen atom, [H]	4.913
C-H	CC(=O)OCNS(=O)(=O)c1cccc([CH]O)c1 + hydrogen atom, [H]	3.604
O-H	CC(=O)OCNS(=O)(=O)c1cccc(C[O])c1 + hydrogen atom, [H]	4.655
C-H	CC(=O)OCNS(=O)(=O)c1[c]c(CO)ccc1 + hydrogen atom, [H]	4.983

**C=CC=NNC(C)=O**

bond	radicals formed	bond dissociation enthalpy (eV)
C-C	vinyl radical, [CH]=C + [CH]=NNC(C)=O	4.775
N-N	C=CC=[N] + CC([NH])=O	3.126
C-N	C=CC=N[NH] + acetyl radical, C[C]=O	3.479
C-C	C=CC=NN[C]=O + methyl radical, [CH3]	3.874
C-H	[CH]=CC=NNC(C)=O + hydrogen atom, [H]	4.856
C-H	C=[C]C=NNC(C)=O + hydrogen atom, [H]	4.311
C-H	C=C[C]=NNC(C)=O + hydrogen atom, [H]	4.492
N-H	C=CC=N[N]C(C)=O + hydrogen atom, [H]	4.143
C-H	[CH2]C(=O)NN=CC=C + hydrogen atom, [H]	4.264

**NCCC(Cl)C(F)F**

bond	radicals formed	bond dissociation enthalpy (eV)
C-N	amino radical, [NH2] + [CH2]CC(Cl)C(F)F	3.779
C-C	[CH2]N + [CH2]C(Cl)C(F)F	3.647
C-C	[CH2]CN + FC(F)[CH]Cl	3.965
C-Cl	NCC[CH]C(F)F + chlorine atom, [Cl]	3.661
C-C	NCC[CH]Cl + F[CH]F	3.986
C-F	NCCC(Cl)[CH]F + fluorine atom, [F]	5.229
N-H	[NH]CCC(Cl)C(F)F + hydrogen atom, [H]	4.328
C-H	N[CH]CC(Cl)C(F)F + hydrogen atom, [H]	4.003
C-H	NC[CH]C(Cl)C(F)F + hydrogen atom, [H]	4.359
C-H	NCC[C](Cl)C(F)F + hydrogen atom, [H]	4.226
C-H	NCCC(Cl)[C](F)F + hydrogen atom, [H]	4.447

**CCCOC(=O)CC1CC1**

bond	radicals formed	bond dissociation enthalpy (eV)
C-C	methyl radical, [CH3] + [CH2]COC(=O)CC1CC1	3.935
C-C	ethyl radical, [CH2]C + [CH2]OC(=O)CC1CC1	3.863
C-O	[CH2]CC + [O]C(=O)CC1CC1	3.880
C-O	CCC[O] + O=[C]CC1CC1	4.330
C-C	CCCO[C]=O + [CH2]C1CC1	3.904
C-C	[CH2]C(=O)OCCC + [CH]1CC1	4.110
C-H	[CH2]CCOC(=O)CC1CC1 + hydrogen atom, [H]	4.420
C-H	C[CH]COC(=O)CC1CC1 + hydrogen atom, [H]	4.319
C-H	CC[CH]OC(=O)CC1CC1 + hydrogen atom, [H]	4.254
C-H	CCCOC(=O)[CH]C1CC1 + hydrogen atom, [H]	3.929
C-H	CCCOC(=O)C[C]1CC1 + hydrogen atom, [H]	4.627
C-H	CCCOC(=O)CC1[CH]C1 + hydrogen atom, [H]	4.721

**NC=CCCl**

bond	radicals formed	bond dissociation enthalpy (eV)
C-N	amino radical, [NH2] + [CH]=CCCl	4.517
C-C	[CH]=CN + [CH2]Cl	4.420
C-Cl	[CH2]C=CN + chlorine atom, [Cl]	2.961
N-H	[NH]C=CCCl + hydrogen atom, [H]	3.848
C-H	N[C]=CCCl + hydrogen atom, [H]	4.675
C-H	NC=[C]CCl + hydrogen atom, [H]	4.863
C-H	NC=C[CH]Cl + hydrogen atom, [H]	3.614

**NC(=O)CC=Cc1cccc(C2CC2)c1**

bond	radicals formed	bond dissociation enthalpy (eV)
C-N	amino radical, [NH2] + O=[C]CC=Cc1cccc(C2CC2)c1	4.261
C-C	N[C]=O + [CH2]C=Cc1cccc(C2CC2)c1	2.977
C-C	[CH2]C(N)=O + [CH]=Cc1cccc(C2CC2)c1	4.221
C-C	[CH]=CCC(N)=O + [c]1cccc(C2CC2)c1	5.055
C-C	NC(=O)CC=Cc1c[c]ccc1 + [CH]1CC1	4.851
N-H	[NH]C(=O)CC=Cc1cccc(C2CC2)c1 + hydrogen atom, [H]	4.895
C-H	NC(=O)[CH]C=Cc1cccc(C2CC2)c1 + hydrogen atom, [H]	3.459
C-H	NC(=O)C[C]=Cc1cccc(C2CC2)c1 + hydrogen atom, [H]	4.692
C-H	NC(=O)CC=[C]c1cccc(C2CC2)c1 + hydrogen atom, [H]	4.514
C-H	NC(=O)CC=Cc1[c]ccc(C2CC2)c1 + hydrogen atom, [H]	4.908
C-H	NC(=O)CC=Cc1c[c]cc(C2CC2)c1 + hydrogen atom, [H]	4.883
C-H	NC(=O)CC=Cc1cc[c]c(C2CC2)c1 + hydrogen atom, [H]	4.911
C-H	NC(=O)CC=Cc1cccc([C]2CC2)c1 + hydrogen atom, [H]	4.195
C-H	NC(=O)CC=Cc1cccc(C2[CH]C2)c1 + hydrogen atom, [H]	4.683
C-H	NC(=O)CC=Cc1[c]c(C2CC2)ccc1 + hydrogen atom, [H]	4.796